Interaction energies (computed, isolated molecules, molecules kept rigid in the shapes that they have in contact, zero with the same shapes far apart, ±0.4 kJ/mol)

**C=CCCN=C and O=c1cc[nH]c(=O)[nH]1, N···H**

distance (Å)	interaction energy (kJ/mol)
1.49	-21.2
1.69	-46.5
1.89	-52.1
2.09	-49.2
2.29	-43.1
2.59	-33.1
2.89	-24.8
3.39	-15.2
3.89	-9.5
4.89	-4.2
5.89	-2.1
7.89	-0.8

**CC(C)=O and Clc1ccccc1, C···C**

distance (Å)	interaction energy (kJ/mol)
2.87	-9.2
3.07	-17.8
3.27	-19.8
3.47	-18.7
3.67	-16.4
3.97	-12.8
4.27	-9.7
4.77	-6.1
5.27	-3.9
6.27	-1.8
7.27	-1.0
9.27	-0.4

**O=CS and O=c1cc[nH]c(=O)[nH]1, O···H**

distance (Å)	interaction energy (kJ/mol)
1.48	-14.8
1.68	-39.2
1.88	-44.5
2.08	-41.8
2.28	-36.3
2.58	-27.7
2.88	-20.7
3.38	-12.9
3.88	-8.4
4.88	-4.1
5.88	-2.3
7.88	-1.0